## Conformers (calculated, gas phase, atoms numbered as in the SMILES, hydrogens last, machine-learned potential, ±0.4 kJ/mol)

### N#C[C@H]1CC[C@H](SCC=O)[C@@H]1S(N)(=O)=O

conformer: shape | relative energy (kJ/mol)
- 1: C5-C6-S7-C8 166°; C6-S7-C8-C9 -64°; S7-C8-C9-O10 98°; C6-C11-S12-N13 -171°; C11-S12-N13-H26 -108° | 0.0
- 2: C5-C6-S7-C8 150°; C6-S7-C8-C9 119°; S7-C8-C9-O10 4°; C6-C11-S12-N13 -77°; C11-S12-N13-H26 -136°; hydrogen bond N13-H···O10 1.99 Å | 0.3
- 3: C5-C6-S7-C8 54°; C6-S7-C8-C9 63°; S7-C8-C9-O10 -107°; C6-C11-S12-N13 74°; C11-S12-N13-H26 -107° | 6.2
- 4: C5-C6-S7-C8 162°; C6-S7-C8-C9 74°; S7-C8-C9-O10 -107°; C6-C11-S12-N13 -172°; C11-S12-N13-H26 -108° | 6.5
- 5: C5-C6-S7-C8 75°; C6-S7-C8-C9 68°; S7-C8-C9-O10 -107°; C6-C11-S12-N13 162°; C11-S12-N13-H26 111° | 6.8

### COC(=O)COC(=S)CCC(=O)O

- 1: C1-O2-C3-O4 -2°; O2-C3-C5-O6 171°; C3-C5-O6-C7 159°; C5-O6-C7-S8 12°; O6-C7-C9-C10 79°; hydrogen bond O13-H···O4 2.12 Å | 0.0
- 2: C1-O2-C3-O4 0°; O2-C3-C5-O6 165°; C3-C5-O6-C7 -70°; C5-O6-C7-S8 -8°; O6-C7-C9-C10 -68°; hydrogen bond O13-H···O4 1.89 Å | 0.5
- 3: C1-O2-C3-O4 -4°; O2-C3-C5-O6 -14°; C3-C5-O6-C7 -71°; C5-O6-C7-S8 -6°; O6-C7-C9-C10 -86° | 2.2
- 4: C1-O2-C3-O4 -1°; O2-C3-C5-O6 179°; C3-C5-O6-C7 173°; C5-O6-C7-S8 5°; O6-C7-C9-C10 24° | 3.9
- 5: C1-O2-C3-O4 1°; O2-C3-C5-O6 -174°; C3-C5-O6-C7 -173°; C5-O6-C7-S8 0°; O6-C7-C9-C10 -61° | 5.6

### O=C(O)C/C=C/[C@H]1C[C@H]1c1ccncc1

- 1: O1-C2-O3-H16 8°; O1-C2-C4-C5 -109°; C2-C4-C5-C6 95°; C5-C6-C7-C8 -6°; C8-C9-C10-C11 -38° | 0.0
- 2: O1-C2-O3-H16 -8°; O1-C2-C4-C5 108°; C2-C4-C5-C6 -106°; C5-C6-C7-C8 -127°; C8-C9-C10-C11 -174° | 2.2
- 3: O1-C2-O3-H16 0°; O1-C2-C4-C5 -7°; C2-C4-C5-C6 -123°; C5-C6-C7-C8 151°; C8-C9-C10-C11 -36° | 2.3
- 4: O1-C2-O3-H16 1°; O1-C2-C4-C5 5°; C2-C4-C5-C6 -109°; C5-C6-C7-C8 163°; C8-C9-C10-C11 -46° | 2.9
- 5: O1-C2-O3-H16 1°; O1-C2-C4-C5 14°; C2-C4-C5-C6 128°; C5-C6-C7-C8 147°; C8-C9-C10-C11 -30° | 3.0

### O=C(O)C/C=C/[C@H]1C[C@@H]1c1ccncc1

- 1: O1-C2-O3-H16 0°; O1-C2-C4-C5 5°; C2-C4-C5-C6 124°; C5-C6-C7-C8 20°; C8-C9-C10-C11 -33° | 0.0
- 2: O1-C2-O3-H16 0°; O1-C2-C4-C5 -11°; C2-C4-C5-C6 -128°; C5-C6-C7-C8 24°; C8-C9-C10-C11 148° | 1.4
- 3: O1-C2-O3-H16 -1°; O1-C2-C4-C5 120°; C2-C4-C5-C6 -116°; C5-C6-C7-C8 21°; C8-C9-C10-C11 147° | 2.8
- 4: O1-C2-O3-H16 0°; O1-C2-C4-C5 -10°; C2-C4-C5-C6 -126°; C5-C6-C7-C8 -91°; C8-C9-C10-C11 33° | 7.0

### O=C(O)C/C=C\[C@H]1C[C@H]1c1ccncc1

- 1: O1-C2-O3-H16 -3°; O1-C2-C4-C5 20°; C2-C4-C5-C6 126°; C5-C6-C7-C8 -133°; C8-C9-C10-C11 29° | 0.0
- 2: O1-C2-O3-H16 1°; O1-C2-C4-C5 -91°; C2-C4-C5-C6 83°; C5-C6-C7-C8 168°; C8-C9-C10-C11 -25° | 1.0
- 3: O1-C2-O3-H16 1°; O1-C2-C4-C5 -88°; C2-C4-C5-C6 85°; C5-C6-C7-C8 165°; C8-C9-C10-C11 -29° | 1.1
- 4: O1-C2-O3-H16 -1°; O1-C2-C4-C5 -20°; C2-C4-C5-C6 78°; C5-C6-C7-C8 158°; C8-C9-C10-C11 -39° | 1.6

### O=C(O)C/C=C\[C@H]1C[C@@H]1c1ccncc1

- 1: O1-C2-O3-H16 -3°; O1-C2-C4-C5 43°; C2-C4-C5-C6 59°; C5-C6-C7-C8 -176°; C8-C9-C10-C11 162° | 0.0
- 2: O1-C2-O3-H16 1°; O1-C2-C4-C5 -97°; C2-C4-C5-C6 83°; C5-C6-C7-C8 147°; C8-C9-C10-C11 -105° | 2.1
- 3: O1-C2-O3-H16 1°; O1-C2-C4-C5 -104°; C2-C4-C5-C6 76°; C5-C6-C7-C8 146°; C8-C9-C10-C11 144° | 2.2
- 4: O1-C2-O3-H16 -1°; O1-C2-C4-C5 -18°; C2-C4-C5-C6 96°; C5-C6-C7-C8 -144°; C8-C9-C10-C11 153° | 2.5
- 5: O1-C2-O3-H16 0°; O1-C2-C4-C5 3°; C2-C4-C5-C6 -126°; C5-C6-C7-C8 58°; C8-C9-C10-C11 -33° | 7.6